Dissociation curves (computed, isolated molecules, molecules kept rigid in the shapes that they have in contact, zero with the same shapes far apart, from a machine-learned potential, ±0.4 kJ/mol)

OCC(Br)Br and acetic acid (CC(=O)O), O···H

distance (Å): interaction energy (kJ/mol)
1.37: -10.7
1.57: -39.9
1.77: -46.0
1.97: -42.8
2.17: -36.7
2.47: -27.2
2.77: -19.6
3.27: -11.4
3.77: -6.8
4.77: -2.8
5.77: -1.3
7.77: -0.4

hydrogen cyanide (C#N) and bromine (BrBr), N···Br

2.48: -5.9
2.68: -13.4
2.88: -15.0
3.08: -14.1
3.28: -12.2
3.58: -9.1
3.88: -6.6
4.38: -4.0
4.88: -2.5
5.88: -0.9
6.88: -0.3
8.88: -0.1